## Reaction energies (calculated, gas phase, 298.15 K, ±0.8 kcal/mol)

reaction	type	reaction enthalpy (kcal/mol)
CS(=O)(=O)C1CCCC(CO)O1 + C (methane) → CC1CCCC(S(C)(=O)=O)O1 + CO (methanol)	exchange of groups with methane	5.9
CS(=O)(=O)C1CCCC(CO)O1 + ClCl (chlorine) → CS(=O)(=O)C1OC(CO)CCC1Cl + Cl (hydrogen chloride)	chlorination of a saturated carbon	-27.4
CS(=O)(=O)C1CCCC(CO)O1 → CS(=O)(=O)C1CCCC(C=O)O1 + [H][H] (hydrogen)	loss of hydrogen from the alcohol	20.7
CS(=O)(=O)C1CCCC(CO)O1 → C=C1CCCC(S(C)(=O)=O)O1 + O (water)	loss of water	8.6
CS(=O)(=O)C1CCCC(CO)O1 + ClCl (chlorine) → O=S(=O)(CCl)C1CCCC(CO)O1 + Cl (hydrogen chloride)	chlorination of a saturated carbon	-21.1
CS(=O)(=O)C1CCCC(Cc2ccccc2)O1 + O[N+](=O)[O-] (nitric acid) → CS(=O)(=O)C1CCCC(Cc2ccc([N+](=O)[O-])cc2)O1 + O (water)	nitration of the aromatic ring with nitric acid	-28.6
CS(=O)(=O)C1CCCC(Cc2ccccc2)O1 + ClCl (chlorine) → CS(=O)(=O)C1CCCC(Cc2cccc(Cl)c2)O1 + Cl (hydrogen chloride)	chlorination of the aromatic ring	-28.8
CS(=O)(=O)C1CCCC(Cc2ccccc2)O1 + ClCl (chlorine) → CS(=O)(=O)C1OC(Cc2ccccc2)CCC1Cl + Cl (hydrogen chloride)	chlorination of a saturated carbon	-27.0
CS(=O)(=O)C1CCCC(Cc2ccccc2)O1 + C (methane) → CC1CCCC(S(C)(=O)=O)O1 + Cc1ccccc1 (toluene)	exchange of groups with methane	4.4
CS(=O)(=O)C1CCCC(Cc2ccccc2)O1 + ClCl (chlorine) → CS(=O)(=O)C1CCCC(Cc2ccccc2Cl)O1 + Cl (hydrogen chloride)	chlorination of the aromatic ring	-27.3
CS(=O)(=O)C1CCCC(Cc2ccccc2)O1 + O[N+](=O)[O-] (nitric acid) → CS(=O)(=O)C1CCCC(Cc2cccc([N+](=O)[O-])c2)O1 + O (water)	nitration of the aromatic ring with nitric acid	-29.2
CS(=O)(=O)C1CCCC(S)O1 + ClCl (chlorine) → CS(=O)(=O)C1CCC(Cl)C(S)O1 + Cl (hydrogen chloride)	chlorination of a saturated carbon	-29.1
CS(=O)(=O)C1CCCC(S)O1 + ClCl (chlorine) → CS(=O)(=O)C1OC(S)CCC1Cl + Cl (hydrogen chloride)	chlorination of a saturated carbon	-27.3